Conformers (computed, isolated molecules, atoms numbered as in the SMILES, hydrogens last, machine-learned potential, ±0.1 kcal/mol)

NN[C@]1(C(F)(F)F)C[C@@H](Sc2onc3ncnnc23)C[C@H]1C=O

conformer: shape, relative energy (kcal/mol)
1: H24-N1-N2-C3 89°; N1-N2-C3-C4 -73°; N2-C3-C4-F5 57°; C8-C9-S10-C11 -169°; C9-S10-C11-O12 -172°, 0.00
2: H24-N1-N2-C3 87°; N1-N2-C3-C4 -69°; N2-C3-C4-F5 -178°; C8-C9-S10-C11 -74°; C9-S10-C11-O12 -1°, 0.23
3: H24-N1-N2-C3 -89°; N1-N2-C3-C4 74°; N2-C3-C4-F5 -176°; C8-C9-S10-C11 -73°; C9-S10-C11-O12 -1°, 1.42
4: H24-N1-N2-C3 153°; N1-N2-C3-C4 72°; N2-C3-C4-F5 -60°; C8-C9-S10-C11 -173°; C9-S10-C11-O12 -170°, 1.80
5: H24-N1-N2-C3 -148°; N1-N2-C3-C4 -175°; N2-C3-C4-F5 179°; C8-C9-S10-C11 -171°; C9-S10-C11-O12 4°, 2.97

NN[C@]1(C(F)(F)F)C[C@@H](Sc2onc3ncnnc23)C[C@@H]1C=O

1: H24-N1-N2-C3 -140°; N1-N2-C3-C4 78°; N2-C3-C4-F5 60°; C8-C9-S10-C11 -78°; C9-S10-C11-O12 173°, 0.00
2: H24-N1-N2-C3 -150°; N1-N2-C3-C4 -69°; N2-C3-C4-F5 -177°; C8-C9-S10-C11 66°; C9-S10-C11-O12 1°, 0.53
3: H24-N1-N2-C3 -158°; N1-N2-C3-C4 -64°; N2-C3-C4-F5 -49°; C8-C9-S10-C11 -69°; C9-S10-C11-O12 1°, 1.35
4: H24-N1-N2-C3 152°; N1-N2-C3-C4 68°; N2-C3-C4-F5 -65°; C8-C9-S10-C11 -171°; C9-S10-C11-O12 -171°, 1.38
5: H24-N1-N2-C3 -157°; N1-N2-C3-C4 -65°; N2-C3-C4-F5 70°; C8-C9-S10-C11 -171°; C9-S10-C11-O12 1°, 2.22

NN[C@]1(C(F)(F)F)CCCCCO1

1: H14-N1-N2-C3 92°; N1-N2-C3-C4 -75°; N2-C3-C4-F5 -56°; hydrogen bond N1-H···O13 2.27 Å, 0.00
2: H14-N1-N2-C3 -88°; N1-N2-C3-C4 75°; N2-C3-C4-F5 -62°, 0.73
3: H14-N1-N2-C3 85°; N1-N2-C3-C4 73°; N2-C3-C4-F5 56°, 1.36
4: H14-N1-N2-C3 90°; N1-N2-C3-C4 -173°; N2-C3-C4-F5 174°, 1.85
5: H14-N1-N2-C3 84°; N1-N2-C3-C4 72°; N2-C3-C4-F5 -64°, 3.41

NN[C@]1(C(F)(F)F)NCO[C@@H]1C(F)F

1: H15-N1-N2-C3 28°; N1-N2-C3-C4 79°; N2-C3-C4-F5 64°; O10-C11-C12-F13 68°; hydrogen bond N1-H···N8 2.30 Å, 0.00
2: H15-N1-N2-C3 75°; N1-N2-C3-C4 69°; N2-C3-C4-F5 179°; O10-C11-C12-F13 -179°, 0.08
3: H15-N1-N2-C3 90°; N1-N2-C3-C4 70°; N2-C3-C4-F5 62°; O10-C11-C12-F13 -179°, 0.81
4: H15-N1-N2-C3 -133°; N1-N2-C3-C4 155°; N2-C3-C4-F5 65°; O10-C11-C12-F13 69°, 1.98
5: H15-N1-N2-C3 -71°; N1-N2-C3-C4 174°; N2-C3-C4-F5 -176°; O10-C11-C12-F13 176°, 2.93